## Reaction energies (computed, gas phase, 298.15 K, ±3 kJ/mol)

reaction,ΔH (kJ/mol)
O=[N+]([O-])NC1CCCC1 + ClCl -> O=[N+]([O-])NC1(Cl)CCCC1 + Cl,-131
CC1(NOC#N)CS1 + ClCl -> N#CONC1(CCl)CS1 + Cl,-111
C#Cc1nc(SC)cc(N(C)C)n1 + ClCl -> C#Cc1nc(SC)cc(N(C)CCl)n1 + Cl,-133
OCCSCO + OO -> O=S(CO)CCO + O,-217
COCC(C)(C)[N+](=O)[O-] + 3 [H][H] -> COCC(C)(C)N + 2 O,-434
C#Cc1nc(OC)c[nH]1 + ClCl -> C#Cc1nc(OC)c(Cl)[nH]1 + Cl,-104